# Conformers, calculated (gas phase, atoms numbered as in the SMILES, hydrogens last, machine-learned potential, ±0.1 kcal/mol)

## CC(=O)N/C=C(\C)Cc1ccccc1

{"conformer": "1", "shape": "C1-C2-N4-C5 179°; C2-N4-C5-C6 -179°; C5-C6-C8-C9 118°; C6-C8-C9-C10 -62°", "energy_above_the_lowest_kcal_per_mol": 0.00}
{"conformer": "2", "shape": "C1-C2-N4-C5 177°; C2-N4-C5-C6 179°; C5-C6-C8-C9 -115°; C6-C8-C9-C10 65°", "energy_above_the_lowest_kcal_per_mol": 0.01}
{"conformer": "3", "shape": "C1-C2-N4-C5 -178°; C2-N4-C5-C6 179°; C5-C6-C8-C9 0°; C6-C8-C9-C10 90°", "energy_above_the_lowest_kcal_per_mol": 0.97}
{"conformer": "4", "shape": "C1-C2-N4-C5 0°; C2-N4-C5-C6 180°; C5-C6-C8-C9 0°; C6-C8-C9-C10 -89°", "energy_above_the_lowest_kcal_per_mol": 1.17}

## N#C[C@H](O)[C@H](O)CB(O)O

{"conformer": "1", "shape": "C2-C3-O4-H12 -75°; C2-C3-C5-O6 64°; C3-C5-O6-H14 -69°; C3-C5-C7-B8 -179°; C5-C7-B8-O9 156°; hydrogen bond O10-H···O6 2.01 Å", "energy_above_the_lowest_kcal_per_mol": 0.00}
{"conformer": "2", "shape": "C2-C3-O4-H12 -79°; C2-C3-C5-O6 67°; C3-C5-O6-H14 -74°; C3-C5-C7-B8 -174°; C5-C7-B8-O9 -135°; hydrogen bond O4-H···O6 2.25 Å", "energy_above_the_lowest_kcal_per_mol": 2.51}
{"conformer": "3", "shape": "C2-C3-O4-H12 -76°; C2-C3-C5-O6 66°; C3-C5-O6-H14 -71°; C3-C5-C7-B8 -179°; C5-C7-B8-O9 159°; hydrogen bond O10-H···O6 2.02 Å", "energy_above_the_lowest_kcal_per_mol": 2.83}

## N#C[C@H](O)[C@@H](O)CB(O)O

{"conformer": "1", "shape": "C2-C3-O4-H12 64°; C2-C3-C5-O6 178°; C3-C5-O6-H14 -52°; C3-C5-C7-B8 -175°; C5-C7-B8-O9 28°; hydrogen bond O9-H···O6 1.95 Å", "energy_above_the_lowest_kcal_per_mol": 0.00}
{"conformer": "2", "shape": "C2-C3-O4-H12 -167°; C2-C3-C5-O6 -177°; C3-C5-O6-H14 72°; C3-C5-C7-B8 -56°; C5-C7-B8-O9 -82°; hydrogen bond O4-H···O6 2.30 Å", "energy_above_the_lowest_kcal_per_mol": 7.01}
{"conformer": "3", "shape": "C2-C3-O4-H12 66°; C2-C3-C5-O6 -173°; C3-C5-O6-H14 88°; C3-C5-C7-B8 76°; C5-C7-B8-O9 38°", "energy_above_the_lowest_kcal_per_mol": 9.39}

## N#CC/C=N/CCF

{"conformer": "1", "shape": "C2-C3-C4-N5 130°; C4-N5-C6-C7 -112°; N5-C6-C7-F8 67°", "energy_above_the_lowest_kcal_per_mol": 0.00}
{"conformer": "2", "shape": "C2-C3-C4-N5 133°; C4-N5-C6-C7 114°; N5-C6-C7-F8 -68°", "energy_above_the_lowest_kcal_per_mol": 0.53}
{"conformer": "3", "shape": "C2-C3-C4-N5 130°; C4-N5-C6-C7 111°; N5-C6-C7-F8 -69°", "energy_above_the_lowest_kcal_per_mol": 0.54}
{"conformer": "4", "shape": "C2-C3-C4-N5 130°; C4-N5-C6-C7 124°; N5-C6-C7-F8 177°", "energy_above_the_lowest_kcal_per_mol": 1.27}

## c1ccc2cc(OC3CC[C@H]4CC[C@@H]4CC3)ccc2c1

{"conformer": "1", "shape": "C5-C6-O7-C8 1°; C6-O7-C8-C9 -162°", "energy_above_the_lowest_kcal_per_mol": 0.00}
{"conformer": "2", "shape": "C5-C6-O7-C8 -1°; C6-O7-C8-C9 159°", "energy_above_the_lowest_kcal_per_mol": 0.55}
{"conformer": "3", "shape": "C5-C6-O7-C8 -9°; C6-O7-C8-C9 164°", "energy_above_the_lowest_kcal_per_mol": 0.60}
{"conformer": "4", "shape": "C5-C6-O7-C8 7°; C6-O7-C8-C9 74°", "energy_above_the_lowest_kcal_per_mol": 1.16}
{"conformer": "5", "shape": "C5-C6-O7-C8 0°; C6-O7-C8-C9 -76°", "energy_above_the_lowest_kcal_per_mol": 1.43}

## c1ccc2cc(O[C@H]3CC[C@H]4CC[C@H]4CC3)ccc2c1

{"conformer": "1", "shape": "C5-C6-O7-C8 0°; C6-O7-C8-C9 158°", "energy_above_the_lowest_kcal_per_mol": 0.00}
{"conformer": "2", "shape": "C5-C6-O7-C8 0°; C6-O7-C8-C9 156°", "energy_above_the_lowest_kcal_per_mol": 0.03}
{"conformer": "3", "shape": "C5-C6-O7-C8 -4°; C6-O7-C8-C9 158°", "energy_above_the_lowest_kcal_per_mol": 0.34}
{"conformer": "4", "shape": "C5-C6-O7-C8 177°; C6-O7-C8-C9 160°", "energy_above_the_lowest_kcal_per_mol": 1.57}
{"conformer": "5", "shape": "C5-C6-O7-C8 155°; C6-O7-C8-C9 171°", "energy_above_the_lowest_kcal_per_mol": 1.76}